# Reaction energies, computed (isolated molecules, 298.15 K, ±4 kJ/mol)

reaction	ΔH (kJ/mol)	Gibbs energy of reaction (kJ/mol)
CC(=O)Oc1cccc(C(=O)CCl)c1 + nitric acid, O[N+](=O)[O-] → CC(=O)Oc1cc(C(=O)CCl)ccc1[N+](=O)[O-] + water, O	-104	-95
CC(=O)Oc1cccc(C(=O)CCl)c1 + methanol, CO → COC(O)(CCl)c1cccc(OC(C)=O)c1	-47	8
CC(=O)Oc1cccc(C(=O)CCl)c1 + methane, C → CC(=O)Oc1cccc(C)c1 + O=CCCl	40	24
CC(=O)Oc1cccc(C(=O)CCl)c1 + chlorine, ClCl → CC(=O)Oc1ccc(Cl)c(C(=O)CCl)c1 + hydrogen chloride, Cl	-105	-102
CC(=O)Oc1cccc(C(=O)CCl)c1 + nitric acid, O[N+](=O)[O-] → CC(=O)Oc1ccc([N+](=O)[O-])c(C(=O)CCl)c1 + water, O	-106	-98
CC(=O)Oc1cccc(C(=O)CCl)c1 + hydrogen, [H][H] → CC(=O)Oc1cccc(C(O)CCl)c1	-73	-37
CC(=O)Oc1cccc(C(=O)CCl)c1 + methane, C → CC(=O)Oc1cccc(C(C)=O)c1 + chloromethane, CCl	0	-7
CC(=O)Oc1cccc(C(=O)CCl)c1 + water, O → CC(=O)Oc1cccc(C(O)(O)CCl)c1	-30	19
CC(=O)Oc1cccc(C(=O)CF)c1 + water, O → acetic acid, CC(=O)O + O=C(CF)c1cccc(O)c1	-10	-15
CC(=O)Oc1cccc(C(=O)CF)c1 + methanol, CO → COC(O)(CF)c1cccc(OC(C)=O)c1	-49	7
CC(=O)Oc1cccc(C(=O)CF)c1 + hydrogen cyanide, C#N → CC(=O)Oc1cccc(C(O)(C#N)CF)c1	-49	0
CC(=O)Oc1cccc(C(=O)CF)c1 + nitric acid, O[N+](=O)[O-] → CC(=O)Oc1cc(C(=O)CF)cc([N+](=O)[O-])c1 + water, O	-119	-112
CC(=O)Oc1cccc(C(=O)CF)c1 + chlorine, ClCl → CC(=O)Oc1cccc(C(=O)CF)c1Cl + hydrogen chloride, Cl	-104	-100
CC(=O)Oc1cccc(C(=O)CF)c1 + hydroxylamine, NO → CC(=O)Oc1cccc(C(CF)=NO)c1 + water, O	-44	-38
CC(=O)Oc1cccc(C(=O)CF)c1 + nitric acid, O[N+](=O)[O-] → CC(=O)Oc1cc(C(=O)CF)ccc1[N+](=O)[O-] + water, O	-105	-97
CC(=O)Oc1cccc(C(=O)CF)c1 + hydrogen, [H][H] → CC(=O)Oc1cccc(C(O)CF)c1	-76	-38
CC(=O)Oc1cccc(C(=O)CN)c1 + hydrogen, [H][H] → CC(=O)Oc1cccc(C(O)CN)c1	-63	-24
CC(=O)Oc1cccc(C(=O)CN)c1 + chlorine, ClCl → CC(=O)Oc1cc(Cl)cc(C(=O)CN)c1 + hydrogen chloride, Cl	-119	-117
CC(=O)Oc1cccc(C(=O)CN)c1 + nitric acid, O[N+](=O)[O-] → CC(=O)Oc1cc(C(=O)CN)ccc1[N+](=O)[O-] + water, O	-105	-97
CC(=O)Oc1cccc(C(=O)CN)c1 + methylamine, CN → CN=C(CN)c1cccc(OC(C)=O)c1 + water, O	4	9
CC(=O)Oc1cccc(C(=O)CN)c1 + hydrogen cyanide, C#N → CC(=O)Oc1cccc(C(O)(C#N)CN)c1	-47	5
CC(=O)Oc1cccc(C(=O)CN)c1 + chlorine, ClCl → NCC(=O)c1cccc(OC(=O)CCl)c1 + hydrogen chloride, Cl	-93	-88
CC(=O)Oc1cccc(C(=O)CN)c1 + water, O → acetic acid, CC(=O)O + NCC(=O)c1cccc(O)c1	-11	-17
CC(=O)Oc1cccc(C(=O)CN)c1 + methane, C → CC(=O)Oc1cccc(C)c1 + NCC=O	42	29
CC(=O)Oc1cccc(C(=O)C[N+](=O)[O-])c1 + hydroxylamine, NO → CC(=O)Oc1cccc(C(C[N+](=O)[O-])=NO)c1 + water, O	-48	-40
CC(=O)Oc1cccc(C(=O)C[N+](=O)[O-])c1 + methylamine, CN → CN=C(C[N+](=O)[O-])c1cccc(OC(C)=O)c1 + water, O	-7	0
CC(=O)Oc1cccc(C(=O)C[N+](=O)[O-])c1 + methane, C → CC(=O)Oc1cccc(C(C)=O)c1 + nitromethane, C[N+](=O)[O-]	-6	-19
CC(=O)Oc1cccc(C(=O)C[N+](=O)[O-])c1 + hydrogen, [H][H] → CC(=O)Oc1cccc(C(O)C[N+](=O)[O-])c1	-72	-32
CC(=O)Oc1cccc(C(=O)C[N+](=O)[O-])c1 + 3 hydrogen, [H][H] → CC(=O)Oc1cccc(C(=O)CN)c1 + 2 water, O	-454	-442
CC(=O)Oc1cccc(C(=O)C[N+](=O)[O-])c1 + nitric acid, O[N+](=O)[O-] → CC(=O)Oc1ccc([N+](=O)[O-])c(C(=O)C[N+](=O)[O-])c1 + water, O	-104	-95
CC(=O)Oc1cccc(C(=O)C[N+](=O)[O-])c1 + water, O → CC(=O)Oc1cccc(C(O)(O)C[N+](=O)[O-])c1	-37	14
CC(=O)Oc1cccc(C(=O)C[N+](=O)[O-])c1 + chlorine, ClCl → CC(=O)Oc1cc(Cl)cc(C(=O)C[N+](=O)[O-])c1 + hydrogen chloride, Cl	-116	-113
CC(=O)c1cccc(C(=O)CC#N)c1 + methane, C → hydrogen cyanide, C#N + CCC(=O)c1cccc(C(C)=O)c1	23	21
CC(=O)c1cccc(C(=O)CC#N)c1 + chlorine, ClCl → N#CCC(=O)c1cccc(C(=O)CCl)c1 + hydrogen chloride, Cl	-98	-95
CC(=O)c1cccc(C(=O)CC#N)c1 + hydrogen cyanide, C#N → CC(=O)c1cccc(C(O)(C#N)CC#N)c1	-35	12
CC(=O)c1cccc(C(=O)CC#N)c1 + hydrogen cyanide, C#N → CC(O)(C#N)c1cccc(C(=O)CC#N)c1	-33	15
CC(=O)c1cccc(C(=O)CC#N)c1 + chlorine, ClCl → CC(=O)c1cccc(C(=O)C(Cl)C#N)c1 + hydrogen chloride, Cl	-88	-85
CC(=O)c1cccc(C(=O)CC#N)c1 + water, O → CC(=O)c1cccc(C(O)(O)CC#N)c1	-26	23
CC(=O)c1cccc(C(=O)CC#N)c1 + methanol, CO → COC(O)(CC#N)c1cccc(C(C)=O)c1	-45	10
CC(=O)c1cccc(C(=O)CC#N)c1 + nitric acid, O[N+](=O)[O-] → CC(=O)c1ccc([N+](=O)[O-])c(C(=O)CC#N)c1 + water, O	-101	-94
CC(=O)c1cccc(C(=O)CC(C)C)c1 + methanol, CO → COC(C)(O)c1cccc(C(=O)CC(C)C)c1	-29	27
CC(=O)c1cccc(C(=O)CC(C)C)c1 + chlorine, ClCl → CC(=O)c1cccc(C(=O)CC(C)C)c1Cl + hydrogen chloride, Cl	-85	-82
CC(=O)c1cccc(C(=O)CC(C)C)c1 + methane, C → ethane, CC + CCCC(=O)c1cccc(C(C)=O)c1	18	12
CC(=O)c1cccc(C(=O)CC(C)C)c1 + hydroxylamine, NO → CC(=O)c1cccc(C(CC(C)C)=NO)c1 + water, O	-41	-34
CC(=O)c1cccc(C(=O)CC(C)C)c1 + methylamine, CN → CN=C(CC(C)C)c1cccc(C(C)=O)c1 + water, O	-1	5
CC(=O)c1cccc(C(=O)CC(C)C)c1 + hydrogen, [H][H] → CC(=O)c1cccc(C(O)CC(C)C)c1	-51	-16
CC(=O)c1cccc(C(=O)CC(C)C)c1 + nitric acid, O[N+](=O)[O-] → CC(=O)c1ccc([N+](=O)[O-])c(C(=O)CC(C)C)c1 + water, O	-99	-92
CC(=O)c1cccc(C(=O)CC(C)C)c1 + chlorine, ClCl → CC(=O)c1cccc(C(=O)CC(C)CCl)c1 + hydrogen chloride, Cl	-123	-119